Bond dissociation enthalpies of NC1CCCC(N)N1 (calculated, isolated molecules, 298.15 K, ±0.5 kcal/mol)

| bond | radicals formed | bond dissociation enthalpy (kcal/mol) |
| --- | --- | --- |
| C-N | [NH2] (amino radical) + NC1CCC[CH]N1 | 82.8 |
| N-H | [NH]C1CCCC(N)N1 + [H] (hydrogen atom) | 101.8 |
| C-H | N[C]1CCCC(N)N1 + [H] (hydrogen atom) | 90.8 |
| C-H | NC1[CH]CCC(N)N1 + [H] (hydrogen atom) | 100.9 |
| C-H | NC1C[CH]CC(N)N1 + [H] (hydrogen atom) | 98.7 |
| N-H | NC1CCCC(N)[N]1 + [H] (hydrogen atom) | 94.7 |